Bonds broken and formed (calculated, isolated molecules, 298.15 K, bond dissociation enthalpies in kcal/mol, machine-learned potential, ±0.5 kcal/mol):

N#Cc1ccncc1CO + [H][H] (hydrogen) -> Cc1cnccc1C#N + O (water)
Broken: C-O in N#Cc1ccncc1CO 80.0, H-H in [H][H] (hydrogen) 104.1
Formed: C-H in Cc1cnccc1C#N 89.7, O-H in O (water) 118.6
ΔH = 184.1 - 208.3 = -24.2 kcal/mol

N#Cc1ccncc1F + Cl (hydrogen chloride) -> N#Cc1cc(Cl)ncc1F + [H][H] (hydrogen)
Broken: C-H in N#Cc1ccncc1F 109.3, Cl-H in Cl (hydrogen chloride) 103.0
Formed: C-Cl in N#Cc1cc(Cl)ncc1F 92.6, H-H in [H][H] (hydrogen) 104.1
ΔH = 212.3 - 196.7 = 15.6 kcal/mol